**Conformers (calculated, gas phase, atoms numbered as in the SMILES, hydrogens last, from a machine-learned potential, ±0.4 kJ/mol)**

CC[C@@H]1C[C@@H](Cc2ccccc2)CC[C@H]1S

conformer: shape, relative energy (kJ/mol)
- 1: C1-C2-C3-C4 -64°; C4-C5-C6-C7 -56°; C5-C6-C7-C8 -72°; C14-C15-S16-H38 -43°; C2 on C3 equatorial; C6 on C5 axial; S16 on C15 equatorial, 0.0
- 2: C1-C2-C3-C4 -63°; C4-C5-C6-C7 -174°; C5-C6-C7-C8 74°; C14-C15-S16-H38 58°; C2 on C3 equatorial; C6 on C5 axial; S16 on C15 equatorial, 1.3
- 3: C1-C2-C3-C4 67°; C4-C5-C6-C7 -57°; C5-C6-C7-C8 -72°; C14-C15-S16-H38 -171°; C2 on C3 equatorial; C6 on C5 axial; S16 on C15 equatorial, 1.6
- 4: C1-C2-C3-C4 68°; C4-C5-C6-C7 -172°; C5-C6-C7-C8 73°; C14-C15-S16-H38 -171°; C2 on C3 equatorial; C6 on C5 axial; S16 on C15 equatorial, 2.6
- 5: C1-C2-C3-C4 -170°; C4-C5-C6-C7 -174°; C5-C6-C7-C8 74°; C14-C15-S16-H38 -63°; C2 on C3 axial; C6 on C5 equatorial; S16 on C15 axial, 3.2

CC[C@@H]1C[C@H](Cc2ccccc2)CC[C@@H]1S

- 1: C1-C2-C3-C4 -178°; C4-C5-C6-C7 63°; C5-C6-C7-C8 73°; C14-C15-S16-H38 164°; C2 on C3 equatorial; C6 on C5 equatorial; S16 on C15 axial, 0.0
- 2: C1-C2-C3-C4 -178°; C4-C5-C6-C7 173°; C5-C6-C7-C8 -74°; C14-C15-S16-H38 164°; C2 on C3 equatorial; C6 on C5 equatorial; S16 on C15 axial, 0.2
- 3: C1-C2-C3-C4 -179°; C4-C5-C6-C7 64°; C5-C6-C7-C8 73°; C14-C15-S16-H38 59°; C2 on C3 equatorial; C6 on C5 equatorial; S16 on C15 axial, 0.5
- 4: C1-C2-C3-C4 -68°; C4-C5-C6-C7 64°; C5-C6-C7-C8 73°; C14-C15-S16-H38 165°; C2 on C3 equatorial; C6 on C5 equatorial; S16 on C15 axial, 1.5
- 5: C1-C2-C3-C4 -69°; C4-C5-C6-C7 172°; C5-C6-C7-C8 103°; C14-C15-S16-H38 165°; C2 on C3 equatorial; C6 on C5 equatorial; S16 on C15 axial, 2.1

CC[C@@H]1C[C@H](Cc2ccccc2)CC[C@H]1S

- 1: C1-C2-C3-C4 -63°; C4-C5-C6-C7 63°; C5-C6-C7-C8 74°; C14-C15-S16-H38 57°; C2 on C3 equatorial; C6 on C5 equatorial; S16 on C15 equatorial, 0.0
- 2: C1-C2-C3-C4 -62°; C4-C5-C6-C7 174°; C5-C6-C7-C8 105°; C14-C15-S16-H38 56°; C2 on C3 equatorial; C6 on C5 equatorial; S16 on C15 equatorial, 0.7
- 3: C1-C2-C3-C4 -59°; C4-C5-C6-C7 63°; C5-C6-C7-C8 73°; C14-C15-S16-H38 -165°; C2 on C3 equatorial; C6 on C5 equatorial; S16 on C15 equatorial, 0.8
- 4: C1-C2-C3-C4 -58°; C4-C5-C6-C7 174°; C5-C6-C7-C8 105°; C14-C15-S16-H38 -165°; C2 on C3 equatorial; C6 on C5 equatorial; S16 on C15 equatorial, 1.5
- 5: C1-C2-C3-C4 68°; C4-C5-C6-C7 174°; C5-C6-C7-C8 106°; C14-C15-S16-H38 -171°; C2 on C3 equatorial; C6 on C5 equatorial; S16 on C15 equatorial, 1.6